Calculated forces (±0.9 kJ/mol/Å), one bond to hydrogen stretched or pressed. Atoms in the order of the SMILES, hydrogens last

| molecule | bond | relaxed length (Å) | length (Å) | force on H, away from its neighbour (kJ/mol/Å) | energy above the relaxed shape (kJ/mol) |
| --- | --- | --- | --- | --- | --- |
| CSC[C@H](CO)N(C)C | C9–H22 | 1.095 | 0.964 | 591.7 | 34.0 |
| CC#CC/N=C(/Cc1ccncc1)OC | C13–H26 | 1.082 | 1.298 | -401.8 | 53.1 |